Relaxed molecules: computed positions (pm); atoms in the order of the SMILES, hydrogens last

C#CCC(=C=O)COC(C)=O

Bonds of each atom but hydrogen, with their lengths:
C1: C2 120.6, H12 106.2
C2: C1 120.6, C3 146.4
C3: C2 146.4, C4 151.3, H13 108.9, H14 109.2
C4: C3 151.3, C5 131.8, C7 149.1
C5: C4 131.8, O6 116.1
O6: C5 116.1
C7: C4 149.1, O8 144.6, H15 108.6, H16 108.5
O8: C7 144.6, C9 134.8
C9: O8 134.8, C10 149.8, O11 120.5
C10: C9 149.8, H17 108.9, H18 108.7, H19 108.4
O11: C9 120.5

Double bonds: C4=C5, C5=O6, C9=O11
Triple bond: C1#C2

19
C#CCC(=C=O)COC(C)=O
C -119.6 303.2 223.3
C -122.5 239.3 121.1
C -123.6 159.1 -1.4
C -111.5 11.1 27.8
C -205.9 -71.5 -12.5
O -291.1 -142.1 -47.5
C 10.3 -42.6 95.0
O 122.6 -51.2 4.3
C 119.1 -157.7 -78.3
C 235.6 -156.8 -172.5
O 32.2 -241.1 -74.9
H -118.1 360.2 312.9
H -214.9 179.5 -57.1
H -40.4 190.6 -64.8
H 43.3 26.8 171.8
H -7.5 -140.4 138.5
H 228.7 -69.5 -237.2
H 328.5 -149.3 -116.5
H 234.4 -247.3 -232.2

COC(=O)[C@H]1CCC=C[C@@H]1C(C)=O

Bonds of each atom but hydrogen, with their lengths:
C1: O2 143.2, H14 108.3, H15 108.8, H16 108.7
O2: C1 143.2, C3 134.0
C3: O2 134.0, O4 120.8, C5 150.8
O4: C3 120.8
C5: C3 150.8, C6 153.0, C10 152.0, H17 109.2
C6: C5 153.0, C7 152.4, H18 108.9, H19 109.2
C7: C6 152.4, C8 150.0, H20 109.4, H21 109.0
C8: C7 150.0, C9 133.4, H22 108.2
C9: C8 133.4, C10 150.8, H23 108.4
C10: C5 152.0, C9 150.8, C11 152.6, H24 109.5
C11: C10 152.6, C12 150.3, O13 121.0
C12: C11 150.3, H25 108.9, H26 108.5, H27 109.2
O13: C11 121.0

Double bonds: C3=O4, C8=C9, C11=O13

27
COC(=O)[C@H]1CCC=C[C@@H]1C(C)=O
C -178.7 227.8 260.7
O -109.4 109.9 218.3
C -81.5 105.9 87.3
O -113.1 193.3 10.2
C -7.8 -20.4 50.4
C -93.8 -145.0 72.4
C -10.2 -270.3 49.1
C 70.9 -260.2 -76.7
C 91.3 -145.6 -141.9
C 39.3 -12.4 -93.9
C 148.5 93.0 -110.2
C 160.2 155.3 -246.5
O 220.7 124.2 -18.2
H -193.3 216.3 367.4
H -274.3 236.0 209.4
H -119.2 316.2 239.1
H 79.6 -26.0 115.6
H -134.8 -144.7 173.3
H -177.7 -143.2 2.5
H 56.7 -286.7 134.1
H -74.8 -358.0 43.9
H 114.1 -351.3 -116.1
H 149.1 -146.2 -233.6
H -44.2 18.6 -157.6
H 154.5 79.8 -324.8
H 252.6 211.5 -254.6
H 75.0 222.3 -259.7

O=C(COC(F)(F)F)SCS

Bonds of each atom but hydrogen, with their lengths:
O1: C2 120.9
C2: O1 120.9, C3 151.3, S9 175.8
C3: C2 151.3, O4 142.6, H12 108.8, H13 109.0
O4: C3 142.6, C5 134.3
C5: O4 134.3, F6 131.6, F7 133.5, F8 133.6
F6: C5 131.6
F7: C5 133.5
F8: C5 133.6
S9: C2 175.8, C10 180.6
C10: S9 180.6, S11 180.3, H14 108.6, H15 108.7
S11: C10 180.3, H16 133.7

Double bond: O1=C2

16
O=C(COC(F)(F)F)SCS
O -66.7 184.6 -26.1
C -28.7 74.2 5.1
C -122.2 -44.1 -7.4
O -66.5 -156.4 60.5
C -109.0 -276.0 16.5
F -54.8 -369.2 92.0
F -241.9 -287.5 22.4
F -74.0 -298.4 -110.5
S 133.8 37.2 60.9
C 201.4 204.1 46.5
S 240.5 259.1 -120.7
H -218.4 -17.3 35.7
H -134.4 -65.1 -113.7
H 132.5 273.4 93.9
H 294.9 202.6 101.9
H 113.3 278.7 -157.0

N#CCSC(=O)COC(F)(F)F

Bonds of each atom but hydrogen, with their lengths:
N1: C2 115.6
C2: N1 115.6, C3 145.7
C3: C2 145.7, S4 181.0, H13 108.7, H14 108.8
S4: C3 181.0, C5 177.3
C5: S4 177.3, O6 120.3, C7 151.6
O6: C5 120.3
C7: C5 151.6, O8 142.4, H15 108.9, H16 108.7
O8: C7 142.4, C9 134.7
C9: O8 134.7, F10 133.5, F11 133.5, F12 131.4
F10: C9 133.5
F11: C9 133.5
F12: C9 131.4

Double bond: C5=O6
Triple bond: N1#C2

16
N#CCSC(=O)COC(F)(F)F
N 312.0 -101.0 -219.4
C 197.3 -96.2 -233.2
C 52.9 -88.4 -251.2
S -24.9 23.9 -132.5
C -28.7 -90.1 3.2
O 9.4 -204.0 -3.2
C -86.7 -34.2 131.6
O -128.7 100.9 115.5
C -57.3 191.9 184.6
F 73.1 185.3 156.9
F -69.6 175.1 316.5
F -101.7 311.4 152.7
H 30.0 -49.4 -350.0
H 8.9 -187.2 -239.7
H -12.0 -44.6 210.1
H -173.9 -93.6 157.8